## Isomers of C11H20FN3S, calculated (gas phase, 298.15 K, machine-learned potential, ±0.011 eV)

isomer                                           ΔH relative to the lowest isomer listed (eV)
C[C@@H](/C=C/N1[C@H](N)[C@@H]1F)[C@@H]1CCCCSN1   0.134
C[C@@H](/C=C/N1[C@@H](N)[C@@H]1F)[C@@H]1CCCCSN1  0.221
C[C@@H](/C=C/N1[C@H](F)[C@@H]1N)[C@@H]1CCCCSN1   0.156
C[C@@H](/C=C/N1[C@H](N)[C@@H]1F)[C@H]1CCCCSN1    0.000